Molecules relaxed and distorted, calculated positions (Å). Atoms in the order of the SMILES, hydrogens last

**O=C1NC(=O)[C@@H](c2cccs2)[C@@H]1c1cccs1**

11.11 eV higher:
O1: at (0.75, 2.90, 1.65)
C2: at (0.95, 1.92, 1.15)
N3: at (2.26, 1.24, 1.33)
C4: at (2.37, -0.01, 0.87)
O5: at (3.44, -0.75, 0.67)
C6: at (1.01, -0.04, 0.04)
C7: at (0.67, -1.66, 0.16)
C8: at (1.18, -2.69, 0.65)
C9: at (0.37, -3.79, 0.51)
C10: at (-0.72, -3.50, -0.39)
S11: at (-0.91, -1.95, -0.82)
C12: at (0.10, 0.85, 0.60)
C13: at (-0.74, 1.46, -0.52)
C14: at (-2.02, 1.48, -0.52)
C15: at (-2.79, 2.31, -1.59)
C16: at (-1.76, 2.74, -2.51)
S17: at (-0.19, 2.20, -1.64)
H18: at (2.87, 1.76, 1.91)
H19: at (1.13, -0.09, -0.89)
H20: at (1.94, -2.72, 1.13)
H21: at (0.79, -4.80, 0.97)
H22: at (-1.66, -4.25, -0.40)
H23: at (-0.51, 0.24, 1.34)
H24: at (-2.76, 0.84, 0.49)
H25: at (-3.63, 2.22, -1.78)
H26: at (-1.93, 3.09, -3.43)

Relaxed:
O1: at (0.69, 2.96, 1.75)
C2: at (0.99, 1.88, 1.32)
N3: at (2.23, 1.29, 1.44)
C4: at (2.37, 0.07, 0.80)
O5: at (3.36, -0.61, 0.83)
C6: at (1.08, -0.17, 0.03)
C7: at (0.57, -1.58, 0.10)
C8: at (1.14, -2.67, 0.70)
C9: at (0.34, -3.85, 0.56)
C10: at (-0.80, -3.62, -0.14)
S11: at (-0.93, -1.99, -0.64)
C12: at (0.09, 0.89, 0.57)
C13: at (-0.80, 1.52, -0.44)
C14: at (-2.17, 1.51, -0.45)
C15: at (-2.72, 2.21, -1.57)
C16: at (-1.75, 2.72, -2.38)
S17: at (-0.18, 2.38, -1.79)
H18: at (2.99, 1.71, 1.96)
H19: at (1.31, 0.07, -1.01)
H20: at (2.09, -2.64, 1.20)
H21: at (0.62, -4.81, 0.97)
H22: at (-1.58, -4.33, -0.40)
H23: at (-0.53, 0.43, 1.34)
H24: at (-2.76, 1.03, 0.31)
H25: at (-3.77, 2.31, -1.76)
H26: at (-1.87, 3.29, -3.29)

**CO/N=C\C=C\S**

0.68 eV higher:
C1: at (2.32, -0.55, -1.64)
O2: at (1.16, -0.35, -0.87)
N3: at (1.19, 0.85, -0.27)
C4: at (0.10, 0.96, 0.47)
C5: at (-0.96, 0.09, 0.66)
C6: at (-2.01, 0.42, 1.46)
S7: at (-3.45, -0.62, 1.86)
H8: at (2.25, -1.51, -2.18)
H9: at (2.34, 0.30, -2.43)
H10: at (3.20, -0.44, -1.02)
H11: at (0.15, 1.82, 1.04)
H12: at (-0.98, -0.86, 0.11)
H13: at (-2.05, 1.29, 1.98)
H14: at (-3.07, -1.69, 0.98)

Relaxed:
C1: at (2.30, -0.49, -1.70)
O2: at (1.12, -0.39, -0.91)
N3: at (1.16, 0.83, -0.23)
C4: at (0.12, 0.99, 0.50)
C5: at (-1.00, 0.08, 0.66)
C6: at (-2.02, 0.38, 1.46)
S7: at (-3.44, -0.58, 1.77)
H8: at (2.23, -1.45, -2.21)
H9: at (2.34, 0.32, -2.43)
H10: at (3.19, -0.46, -1.07)
H11: at (0.11, 1.93, 1.05)
H12: at (-0.97, -0.85, 0.10)
H13: at (-2.03, 1.32, 2.01)
H14: at (-3.10, -1.61, 1.00)

**CC(=O)[C@H]1C=C[C@@H](c2ccccc2)C=C1**

Relaxed:
C1: at (1.77, 0.95, -2.39)
C2: at (2.95, 0.90, -1.46)
O3: at (4.07, 1.19, -1.82)
C4: at (2.69, 0.46, -0.01)
C5: at (1.76, 1.43, 0.67)
C6: at (0.64, 1.07, 1.29)
C7: at (0.14, -0.35, 1.38)
C8: at (-1.29, -0.46, 0.90)
C9: at (-1.61, -0.15, -0.43)
C10: at (-2.91, -0.26, -0.88)
C11: at (-3.93, -0.67, -0.02)
C12: at (-3.62, -0.98, 1.30)
C13: at (-2.31, -0.88, 1.75)
C14: at (1.04, -1.30, 0.65)
C15: at (2.17, -0.94, 0.03)
H16: at (1.30, -0.03, -2.45)
H17: at (1.03, 1.65, -2.00)
H18: at (2.10, 1.27, -3.37)
H19: at (3.67, 0.50, 0.47)
H20: at (2.05, 2.47, 0.66)
H21: at (0.02, 1.82, 1.76)
H22: at (0.14, -0.64, 2.44)
H23: at (-0.82, 0.17, -1.10)
H24: at (-3.15, -0.01, -1.91)
H25: at (-4.94, -0.75, -0.37)
H26: at (-4.40, -1.30, 1.98)
H27: at (-2.07, -1.12, 2.78)
H28: at (0.73, -2.34, 0.64)
H29: at (2.76, -1.70, -0.47)

0.54 eV higher:
C1: at (1.78, 0.94, -2.42)
C2: at (2.96, 0.90, -1.45)
O3: at (4.05, 1.17, -1.82)
C4: at (2.69, 0.47, -0.01)
C5: at (1.71, 1.44, 0.70)
C6: at (0.64, 1.08, 1.30)
C7: at (0.17, -0.36, 1.39)
C8: at (-1.27, -0.43, 0.87)
C9: at (-1.63, -0.16, -0.45)
C10: at (-2.91, -0.27, -0.85)
C11: at (-3.94, -0.66, -0.02)
C12: at (-3.61, -0.97, 1.29)
C13: at (-2.29, -0.88, 1.76)
C14: at (1.06, -1.31, 0.63)
C15: at (2.20, -0.92, 0.07)
H16: at (1.29, -0.03, -2.47)
H17: at (1.05, 1.65, -1.99)
H18: at (2.12, 1.29, -3.37)
H19: at (3.65, 0.52, 0.47)
H20: at (2.02, 2.46, 0.68)
H21: at (0.04, 1.79, 1.80)
H22: at (0.13, -0.65, 2.47)
H23: at (-0.85, 0.18, -1.09)
H24: at (-3.13, -0.03, -1.95)
H25: at (-4.94, -0.71, -0.34)
H26: at (-4.39, -1.29, 1.96)
H27: at (-2.03, -1.13, 2.79)
H28: at (0.71, -2.36, 0.61)
H29: at (2.81, -1.69, -0.46)